## Calculated isomers (gas phase, 298.15 K, from a machine-learned potential, ±0.9 kJ/mol)

### C5H6N2O4S

isomer	ΔH relative to the lowest isomer listed (kJ/mol)
CS(=O)(=O)c1coc(/C=N/O)n1	0
CS(=O)(=O)c1coc(/C=N\O)n1	5

### C8H12O

isomer	ΔH relative to the lowest isomer listed (kJ/mol)
CC(C)(C)c1ccoc1	0
C=C(C)/C=C/C(=O)CC	31
C=CCC(=O)/C=C/CC	66
C=CC/C=C/CC(C)=O	69
COCC1C=CCC=C1	93
O=C(C1CCC1)C1CC1	107
O=CC/C=C/CC1CC1	124
C=C/C=C(\O)CC1CC1	127
C#C[C@@H]1CCC[C@@H]1CO	127
C=C/C=C(/OC)C1CC1	176
COCC=C=CC1CC1	259
C=CCC1=C[C@@H]1COC	307

### C9H12O3

isomer	ΔH relative to the lowest isomer listed (kJ/mol)
O=C(O)C/C(=C\[C@@H]1CO1)C1CC1	0
O=C(O)C/C(=C/[C@@H]1CO1)C1CC1	1